Bond dissociation enthalpy by substituent, computed (isolated molecules, 298.15 K, ±1.9 kJ/mol):

substituent,molecule,product,bond dissociation enthalpy (kJ/mol)
vinyl,C=CC1CCOC1,C=C[C]1CCOC1 + [H],347
phenyl,c1ccc(C2CCOC2)cc1,c1ccc([C]2CCOC2)cc1 + [H],355
formyl,O=CC1CCOC1,O=C[C]1CCOC1 + [H],366
carboxy,O=C(O)C1CCOC1,O=C(O)[C]1CCOC1 + [H],379
methylthio,CSC1CCOC1,CS[C]1CCOC1 + [H],385
amino,NC1CCOC1,N[C]1CCOC1 + [H],385
nitro,O=[N+]([O-])C1CCOC1,O=[N+]([O-])[C]1CCOC1 + [H],397
cyclopropyl,C1CC(C2CC2)CO1,C1C[C](C2CC2)CO1 + [H],397
methoxy,COC1CCOC1,CO[C]1CCOC1 + [H],401
isopropyl,CC(C)C1CCOC1,CC(C)[C]1CCOC1 + [H],406
trifluoromethyl,FC(F)(F)C1CCOC1,FC(F)(F)[C]1CCOC1 + [H],417
fluoro,FC1CCOC1,F[C]1CCOC1 + [H],422

substituent,molecule,product,bond dissociation enthalpy (kJ/mol)
tert-butyl,CC(C)(C)c1cncc(Cc2ccccc2)c1,CC(C)(C)c1[c]c(Cc2ccccc2)cnc1 + [H],465
isopropyl,CC(C)c1cncc(Cc2ccccc2)c1,CC(C)c1[c]c(Cc2ccccc2)cnc1 + [H],467
methylthio,CSc1cncc(Cc2ccccc2)c1,CSc1[c]c(Cc2ccccc2)cnc1 + [H],468
methyl,Cc1cncc(Cc2ccccc2)c1,Cc1[c]c(Cc2ccccc2)cnc1 + [H],469
aminomethyl,NCc1cncc(Cc2ccccc2)c1,NCc1[c]c(Cc2ccccc2)cnc1 + [H],469
hydroxymethyl,OCc1cncc(Cc2ccccc2)c1,OCc1[c]c(Cc2ccccc2)cnc1 + [H],471
formyl,O=Cc1cncc(Cc2ccccc2)c1,O=Cc1[c]c(Cc2ccccc2)cnc1 + [H],474
ethynyl,C#Cc1cncc(Cc2ccccc2)c1,C#Cc1[c]c(Cc2ccccc2)cnc1 + [H],475
trifluoromethyl,FC(F)(F)c1cncc(Cc2ccccc2)c1,FC(F)(F)c1[c]c(Cc2ccccc2)cnc1 + [H],476
bromo,Brc1cncc(Cc2ccccc2)c1,Brc1[c]c(Cc2ccccc2)cnc1 + [H],476
methylsulfonyl,CS(=O)(=O)c1cncc(Cc2ccccc2)c1,CS(=O)(=O)c1[c]c(Cc2ccccc2)cnc1 + [H],476
chloro,Clc1cncc(Cc2ccccc2)c1,Clc1[c]c(Cc2ccccc2)cnc1 + [H],477

substituent,molecule,product,bond dissociation enthalpy (kJ/mol)
4-chlorophenyl,NC(Cc1ccc(Cl)cc1)C(=O)O,NC([CH]c1ccc(Cl)cc1)C(=O)O + [H],380
cyano,N#CCC(N)C(=O)O,N#C[CH]C(N)C(=O)O + [H],393
methoxy,COCC(N)C(=O)O,CO[CH]C(N)C(=O)O + [H],400
chloro,NC(CCl)C(=O)O,NC([CH]Cl)C(=O)O + [H],411
tert-butyl,CC(C)(C)CC(N)C(=O)O,CC(C)(C)[CH]C(N)C(=O)O + [H],416
fluoro,NC(CF)C(=O)O,NC([CH]F)C(=O)O + [H],420
H,CC(N)C(=O)O (alanine),[CH2]C(N)C(=O)O + [H],429